## Calculated conformers (gas phase, atoms numbered as in the SMILES, hydrogens last, machine-learned potential, ±0.4 kJ/mol)

### C[C@@H](N)CCC#N

conformer: shape | ΔE (kJ/mol)
1: C1-C2-N3-H12 -68°; C1-C2-C4-C5 173°; C2-C4-C5-C6 -65° | 0.0
2: C1-C2-N3-H12 -64°; C1-C2-C4-C5 174°; C2-C4-C5-C6 179° | 1.7
3: C1-C2-N3-H12 -170°; C1-C2-C4-C5 -59°; C2-C4-C5-C6 -173° | 3.7
4: C1-C2-N3-H12 -165°; C1-C2-C4-C5 -180°; C2-C4-C5-C6 -176° | 5.5
5: C1-C2-N3-H12 -166°; C1-C2-C4-C5 -59°; C2-C4-C5-C6 83° | 5.6

### C[C@@H](N)CCl

1: C1-C2-N3-H10 -62°; C1-C2-C4-Cl5 176° | 0.0
2: C1-C2-N3-H10 -179°; C1-C2-C4-Cl5 -64° | 3.0
3: C1-C2-N3-H10 -166°; C1-C2-C4-Cl5 68° | 3.9
4: C1-C2-N3-H10 178°; C1-C2-C4-Cl5 65° | 4.3
5: C1-C2-N3-H10 -56°; C1-C2-C4-Cl5 -58° | 11.4

### C[C@@H](N)COC(F)(F)F

1: C1-C2-N3-H14 -180°; C1-C2-C4-O5 176°; C2-C4-O5-C6 178°; C4-O5-C6-F7 179° | 0.0
2: C1-C2-N3-H14 178°; C1-C2-C4-O5 179°; C2-C4-O5-C6 178°; C4-O5-C6-F7 -180° | 1.8
3: C1-C2-N3-H14 -56°; C1-C2-C4-O5 -62°; C2-C4-O5-C6 -178°; C4-O5-C6-F7 -60° | 3.6
4: C1-C2-N3-H14 64°; C1-C2-C4-O5 -62°; C2-C4-O5-C6 -180°; C4-O5-C6-F7 -61° | 4.2
5: C1-C2-N3-H14 -69°; C1-C2-C4-O5 57°; C2-C4-O5-C6 -179°; C4-O5-C6-F7 -60° | 5.8

### C[C@@H](N)OC(F)(F)F

1: C1-C2-N3-H13 179°; C1-C2-O4-C5 147°; C2-O4-C5-F6 55° | 0.0
2: C1-C2-N3-H13 58°; C1-C2-O4-C5 -47°; C2-O4-C5-F6 -162° | 10.2
3: C1-C2-N3-H13 -28°; C1-C2-O4-C5 150°; C2-O4-C5-F6 -68° | 15.5
4: C1-C2-N3-H13 18°; C1-C2-O4-C5 -51°; C2-O4-C5-F6 -160° | 27.2

### C[C@@H](N)Oc1ccccc1

1: C1-C2-N3-H15 57°; C1-C2-O4-C5 169°; C2-O4-C5-C6 171° | 0.0
2: C1-C2-N3-H15 178°; C1-C2-O4-C5 80°; C2-O4-C5-C6 -1° | 3.1
3: C1-C2-N3-H15 177°; C1-C2-O4-C5 72°; C2-O4-C5-C6 65° | 8.1
4: C1-C2-N3-H15 -71°; C1-C2-O4-C5 160°; C2-O4-C5-C6 9° | 12.4
5: C1-C2-N3-H15 58°; C1-C2-O4-C5 -59°; C2-O4-C5-C6 97° | 12.8

### C[C@@H](N)S

1: C1-C2-N3-H9 -179°; C1-C2-S4-H11 176° | 0.0
2: C1-C2-N3-H9 -61°; C1-C2-S4-H11 -65° | 4.3
3: C1-C2-N3-H9 176°; C1-C2-S4-H11 164° | 11.3
4: C1-C2-N3-H9 52°; C1-C2-S4-H11 37° | 11.6
5: C1-C2-N3-H9 -51°; C1-C2-S4-H11 -39° | 13.8